Conformers (calculated, gas phase, atoms numbered as in the SMILES, hydrogens last, machine-learned potential, ±0.1 kcal/mol)

CN(c1ccn[nH]1)[C@H]1C[C@@H](N(C)[C@@]23CCCCC[C@H]2CCCC3)C1:

conformer: shape, ΔE (kcal/mol)
1: C1-N2-C3-C4 2°; C1-N2-C8-C9 59°; C9-C10-N11-C12 66°; C10-N11-C13-C14 64°; N11 on C13 axial; C14 on C13 equatorial; C18 on C19 equatorial, 0.00
2: C1-N2-C3-C4 -119°; C1-N2-C8-C9 -166°; C9-C10-N11-C12 64°; C10-N11-C13-C14 65°; N11 on C13 axial; C14 on C13 equatorial; C18 on C19 equatorial, 0.30
3: C1-N2-C3-C4 1°; C1-N2-C8-C9 58°; C9-C10-N11-C12 -52°; C10-N11-C13-C14 40°; N11 on C13 axial; C14 on C13 equatorial; C18 on C19 equatorial, 2.20
4: C1-N2-C3-C4 6°; C1-N2-C8-C9 -43°; C9-C10-N11-C12 163°; C10-N11-C13-C14 78°; N11 on C13 axial; C14 on C13 equatorial; C18 on C19 equatorial, 2.31
5: C1-N2-C3-C4 108°; C1-N2-C8-C9 66°; C9-C10-N11-C12 38°; C10-N11-C13-C14 53°, 3.29

CN(c1ccn[nH]1)[C@H]1C[C@H](N(C)[C@@]23CCCCC[C@H]2CCCC3)C1:

1: C1-N2-C3-C4 34°; C1-N2-C8-C9 -180°; C9-C10-N11-C12 -70°; C10-N11-C13-C14 55°; N11 on C13 axial; C14 on C13 equatorial; C18 on C19 equatorial, 0.00
2: C1-N2-C3-C4 103°; C1-N2-C8-C9 74°; C9-C10-N11-C12 -71°; C10-N11-C13-C14 -176°, 0.69
3: C1-N2-C3-C4 -113°; C1-N2-C8-C9 -170°; C9-C10-N11-C12 -66°; C10-N11-C13-C14 -178°, 2.08
4: C1-N2-C3-C4 -58°; C1-N2-C8-C9 67°; C9-C10-N11-C12 -161°; C10-N11-C13-C14 47°; N11 on C13 axial; C14 on C13 equatorial; C18 on C19 equatorial, 2.32
5: C1-N2-C3-C4 114°; C1-N2-C8-C9 67°; C9-C10-N11-C12 -62°; C10-N11-C13-C14 -173°, 4.35

CN(c1ccn[nH]1)[C@@H]1CC[C@@H]([Si](C)(C)C)[C@H](NN)C1:

1: C1-N2-C3-C4 168°; C1-N2-C8-C9 64°; C10-C11-Si12-C13 -157°; C11-C16-N17-N18 -68°; C16-N17-N18-H43 149°; N2 on C8 equatorial; Si12 on C11 equatorial; N17 on C16 equatorial, 0.00
2: C1-N2-C3-C4 -2°; C1-N2-C8-C9 62°; C10-C11-Si12-C13 86°; C11-C16-N17-N18 175°; C16-N17-N18-H43 88°; N2 on C8 equatorial; Si12 on C11 equatorial; N17 on C16 equatorial, 0.03
3: C1-N2-C3-C4 3°; C1-N2-C8-C9 63°; C10-C11-Si12-C13 81°; C11-C16-N17-N18 -68°; C16-N17-N18-H43 149°; N2 on C8 equatorial; Si12 on C11 equatorial; N17 on C16 equatorial, 0.07
4: C1-N2-C3-C4 -2°; C1-N2-C8-C9 63°; C10-C11-Si12-C13 -34°; C11-C16-N17-N18 175°; C16-N17-N18-H43 -154°; N2 on C8 equatorial; Si12 on C11 equatorial; N17 on C16 equatorial, 0.08
5: C1-N2-C3-C4 167°; C1-N2-C8-C9 65°; C10-C11-Si12-C13 -152°; C11-C16-N17-N18 166°; C16-N17-N18-H43 -30°; N2 on C8 equatorial; Si12 on C11 equatorial; N17 on C16 equatorial, 1.03

CN(c1ccn[nH]1)[C@@H]1CC[C@H]([Si](C)(C)C)[C@@H](NN)C1:

1: C1-N2-C3-C4 44°; C1-N2-C8-C9 -69°; C10-C11-Si12-C13 154°; C11-C16-N17-N18 -166°; C16-N17-N18-H43 29°; N2 on C8 equatorial; Si12 on C11 axial; N17 on C16 axial, 0.00
2: C1-N2-C3-C4 4°; C1-N2-C8-C9 63°; C10-C11-Si12-C13 -177°; C11-C16-N17-N18 -165°; C16-N17-N18-H43 -87°; N2 on C8 equatorial; Si12 on C11 axial; N17 on C16 axial, 0.43
3: C1-N2-C3-C4 -169°; C1-N2-C8-C9 60°; C10-C11-Si12-C13 157°; C11-C16-N17-N18 -61°; C16-N17-N18-H43 91°; N2 on C8 equatorial; Si12 on C11 axial; N17 on C16 axial, 2.83
4: C1-N2-C3-C4 -1°; C1-N2-C8-C9 63°; C10-C11-Si12-C13 51°; C11-C16-N17-N18 -167°; C16-N17-N18-H43 32°, 3.09
5: C1-N2-C3-C4 0°; C1-N2-C8-C9 57°; C10-C11-Si12-C13 -71°; C11-C16-N17-N18 -165°; C16-N17-N18-H43 -86°, 3.74

CN(c1ccnc([Si](C)(C)C)c1)c1nnc2ccccc2n1:

1: C1-N2-C3-C4 37°; N6-C7-Si8-C9 64°; C1-N2-C13-N14 -172°, 0.00
2: C1-N2-C3-C4 33°; N6-C7-Si8-C9 62°; C1-N2-C13-N14 8°, 0.02
3: C1-N2-C3-C4 144°; N6-C7-Si8-C9 -179°; C1-N2-C13-N14 -7°, 0.21
4: C1-N2-C3-C4 -32°; N6-C7-Si8-C9 117°; C1-N2-C13-N14 -7°, 0.82

CN(c1ccnc2cnnnc12)[Si](C)(C)C:

1: C1-N2-C3-C4 -12°; C1-N2-Si13-C14 132°, 0.00
2: C1-N2-C3-C4 -147°; C1-N2-Si13-C14 -32°, 4.24